# Calculated reaction thermochemistry (isolated molecules, 298.15 K, from a machine-learned potential, ±3 kJ/mol)

reaction: type | heat of reaction (kJ/mol) | ΔG (kJ/mol) | log10 K
C#CCNC(=O)NCS(C)(=O)=O + water, O = aminomethylacetylene, C#CCN + CS(=O)(=O)CNC(=O)O: hydrolysis of the C(=O)-N bond | 15 | 7 | -1.3
C#CCNC(=O)NCS(C)(=O)=O + hydrogen, [H][H] = C=CCNC(=O)NCS(C)(=O)=O: hydrogenation of the C#C bond to C=C | -179 | -142 | 24.8
C#CCNC(=O)NCS(C)(=O)=O + chlorine, ClCl = C#CCNC(=O)NC(Cl)S(C)(=O)=O + hydrogen chloride, Cl: chlorination of a saturated carbon | -102 | -99 | 17.3
C#CCNC(=O)NCS(C)(=O)=O + chlorine, ClCl = C#CC(Cl)NC(=O)NCS(C)(=O)=O + hydrogen chloride, Cl: chlorination of a saturated carbon | -118 | -115 | 20.1
C#CCNC(=O)NC[N+](=O)[O-] + methane, C = propyne, C#CC + CNC(=O)NC[N+](=O)[O-]: exchange of groups with methane | 2 | -6 | 1.0
C#CCNC(=O)NC[N+](=O)[O-] + chlorine, ClCl = C#CC(Cl)NC(=O)NC[N+](=O)[O-] + hydrogen chloride, Cl: chlorination of a saturated carbon | -116 | -113 | 19.9
C#CCNC(=O)NC[N+](=O)[O-] + 3 hydrogen, [H][H] = C#CCNC(=O)NCN + 2 water, O: reduction of the nitro group with hydrogen | -442 | -428 | 75.0
C#CCNC(=O)NC[N+](=O)[O-] + water, O = C#CCNC(=O)O + NC[N+](=O)[O-]: hydrolysis of the C(=O)-N bond | 11 | 2 | -0.3
C=CCNC(=O)NC + water, O = C=CCNC(=O)O + methylamine, CN: hydrolysis of the C(=O)-N bond | 15 | 12 | -2.0
C=CCNC(=O)NC + chlorine, ClCl = C=CC(Cl)NC(=O)NC + hydrogen chloride, Cl: chlorination of a saturated carbon | -131 | -128 | 22.5
C=CCNC(=O)NC + bromine, BrBr = CNC(=O)NCC(Br)CBr: addition of bromine to the C=C bond | -126 | -77 | 13.5
C=CCNC(=O)NC + water, O = CNC(=O)NCCCO: addition of water to the C=C bond | -42 | 7 | -1.3
C=CCNC(=O)NCC(=O)O + hydrogen, [H][H] = CCCNC(=O)NCC(=O)O: hydrogenation of the C=C bond | -129 | -94 | 16.4
C=CCNC(=O)NCC(=O)O + 1,3-butadiene, C=CC=C = O=C(O)CNC(=O)NCC1CC=CCC1: Diels-Alder reaction with 1,3-butadiene | -169 | -109 | 19.0
C=CCNC(=O)NCC(=O)O + hydrogen chloride, Cl = CC(Cl)CNC(=O)NCC(=O)O: addition of hydrogen chloride to the C=C bond | -82 | -38 | 6.7
C=CCNC(=O)NCC(=O)O + bromine, BrBr = O=C(O)CNC(=O)NCC(Br)CBr: addition of bromine to the C=C bond | -132 | -82 | 14.3
C=CCNC(=O)NCC(=O)OC + hydrogen chloride, Cl = COC(=O)CNC(=O)NCCCCl: addition of hydrogen chloride to the C=C bond | -69 | -22 | 3.8
C=CCNC(=O)NCC(=O)OC + water, O = C=CCN + COC(=O)CNC(=O)O: hydrolysis of the C(=O)-N bond | 14 | 8 | -1.4
C=CCNC(=O)NCC(=O)OC + hydrogen, [H][H] = CCCNC(=O)NCC(=O)OC: hydrogenation of the C=C bond | -130 | -94 | 16.4
C=CCNC(=O)NCC(=O)OC + 1,3-butadiene, C=CC=C = COC(=O)CNC(=O)NCC1CC=CCC1: Diels-Alder reaction with 1,3-butadiene | -170 | -107 | 18.7
C=CCNC(=O)NCC(F)(F)F + methane, C = C=CCNC(=O)NC + CC(F)(F)F: exchange of groups with methane | 6 | -6 | 1.1
C=CCNC(=O)NCC(F)(F)F + water, O = CC(O)CNC(=O)NCC(F)(F)F: addition of water to the C=C bond | -61 | -13 | 2.2
C=CCNC(=O)NCC(F)(F)F + hydrogen bromide, Br = O=C(NCCCBr)NCC(F)(F)F: addition of hydrogen bromide to the C=C bond | -75 | -28 | 4.8
C=CCNC(=O)NCC(F)(F)F + 1,3-butadiene, C=CC=C = O=C(NCC1CC=CCC1)NCC(F)(F)F: Diels-Alder reaction with 1,3-butadiene | -169 | -108 | 18.9
C=CCNC(=O)NCC(N)=O + hydrogen, [H][H] = CCCNC(=O)NCC(N)=O: hydrogenation of the C=C bond | -127 | -93 | 16.3
C=CCNC(=O)NCC(N)=O + hydrogen bromide, Br = CC(Br)CNC(=O)NCC(N)=O: addition of hydrogen bromide to the C=C bond | -86 | -44 | 7.8
C=CCNC(=O)NCC(N)=O + hydrogen chloride, Cl = CC(Cl)CNC(=O)NCC(N)=O: addition of hydrogen chloride to the C=C bond | -80 | -37 | 6.6
C=CCNC(=O)NCC(N)=O + hydrogen bromide, Br = NC(=O)CNC(=O)NCCCBr: addition of hydrogen bromide to the C=C bond | -74 | -32 | 5.7
C=CCNC(=O)NCCC + water, O = C=CCN + CCCNC(=O)O: hydrolysis of the C(=O)-N bond | 13 | 3 | -0.6
C=CCNC(=O)NCCC + hydrogen, [H][H] = CCCNC(=O)NCCC: hydrogenation of the C=C bond | -129 | -94 | 16.5
C=CCNC(=O)NCCC + chlorine, ClCl = C=CC(Cl)NC(=O)NCCC + hydrogen chloride, Cl: chlorination of a saturated carbon | -131 | -130 | 22.8
C=CCNC(=O)NCCC + water, O = C=CCNC(=O)O + CCCN: hydrolysis of the C(=O)-N bond | 17 | 7 | -1.2